A relaxed molecule: calculated positions (Å); atoms in no particular order

12
C5H4N2S
C 0.537 -0.288 1.978
C -0.336 -0.978 -2.249
H -1.023 1.151 -0.683
H 0.994 1.411 0.864
C 0.119 0.814 1.110
H -0.575 1.442 1.667
C 0.352 -0.386 -1.130
C -0.564 0.310 -0.155
H -1.378 -0.373 0.093
N 0.831 -1.173 2.660
S 1.963 -0.491 -1.023
N -0.923 -1.438 -3.136

Bonds of each atom but hydrogen, with their lengths:
C1: C5 1.464, N10 1.155
C2: C7 1.441, N12 1.159
C5: C1 1.464, H4 1.087, H6 1.089, C8 1.523
C7: C2 1.441, C8 1.508, S11 1.618
C8: H3 1.094, C5 1.523, C7 1.508, H9 1.091
N10: C1 1.155
S11: C7 1.618
N12: C2 1.159

Double bond: C7=S11
Triple bonds: C1#N10, C2#N12

SMILES: N#CCCC(=S)C#N

Atoms in the order of the SMILES: N10, C1, C5, C8, C7, S11, C2, N12